Bond dissociation enthalpy by substituent, calculated (gas phase, 298.15 K, ±0.5 kcal/mol):

substituent	molecule	product	bond dissociation enthalpy (kcal/mol)
nitro	CN(C)Cc1cccc([N+](=O)[O-])c1	CN(C)[CH]c1cccc([N+](=O)[O-])c1 + [H]	83.7
bromo	CN(C)Cc1cccc(Br)c1	CN(C)[CH]c1cccc(Br)c1 + [H]	84.1
carboxy	CN(C)Cc1cccc(C(=O)O)c1	CN(C)[CH]c1cccc(C(=O)O)c1 + [H]	84.2
nitroamino	CN(C)Cc1cccc(N[N+](=O)[O-])c1	CN(C)[CH]c1cccc(N[N+](=O)[O-])c1 + [H]	84.3
H	CN(C)Cc1ccccc1	CN(C)[CH]c1ccccc1 + [H]	84.4

substituent	molecule	product	bond dissociation enthalpy (kcal/mol)
dimethylamino	CN(C)C(N)(C#N)CN	CN(C)C(N)(C#N)[CH]N + [H]	91.6
silyl	N#CC(N)([SiH3])CN	N#CC(N)([SiH3])[CH]N + [H]	91.6
methoxy	COC(N)(C#N)CN	COC(N)(C#N)[CH]N + [H]	93.0
methyl	CC(N)(C#N)CN	CC(N)(C#N)[CH]N + [H]	94.1
phenoxy	N#CC(N)(CN)Oc1ccccc1	N#CC(N)([CH]N)Oc1ccccc1 + [H]	95.1

substituent	molecule	product	bond dissociation enthalpy (kcal/mol)
phenyl	CC(=O)Oc1cccc(OCc2ccccc2)c1	CC(=O)Oc1cccc(O[CH]c2ccccc2)c1 + [H]	85.5
ethynyl	C#CCOc1cccc(OC(C)=O)c1	C#C[CH]Oc1cccc(OC(C)=O)c1 + [H]	86.4
methyl	CCOc1cccc(OC(C)=O)c1	C[CH]Oc1cccc(OC(C)=O)c1 + [H]	96.1
H	COc1cccc(OC(C)=O)c1	[CH2]Oc1cccc(OC(C)=O)c1 + [H]	97.7
fluoro	CC(=O)Oc1cccc(OCF)c1	CC(=O)Oc1cccc(O[CH]F)c1 + [H]	100.6